Computed bond lengths and angles (gas phase, atoms numbered as in the SMILES, hydrogens last):

CC(=O)c1cnncc1Oc1ncn[nH]1:

bond,length (Å)
C1-C2,1.499
C2=O3,1.212
C2-C4,1.501
C4:C5,1.399
C5:N6,1.329
N6:N7,1.331
N7:C8,1.327
C8:C9,1.391
C9-O10,1.373
O10-C11,1.343
C11:N12,1.308
N12:C13,1.369
C13:N14,1.315
N14:N15,1.361
C9:C4,1.381
N15:C11,1.334

angle,value (degrees)
C1-C2-O3,123.1
C1-C2-C4,117.4
O3-C2-C4,119.5
C2-C4-C5,121.7
C2-C4-C9,123.5
C5-C4-C9,114.7
C4-C5-N6,125.2
C5-N6-N7,118.9
N6-N7-C8,119.5
N7-C8-C9,123.3
C8-C9-O10,116.5
C8-C9-C4,118.4
O10-C9-C4,125.1
C9-O10-C11,117.5

CCNS(=O)(=O)c1cccc(C(N)=O)c1:

bond,length (Å)
C1-C2,1.516
C2-N3,1.464
N3-S4,1.630
S4=O5,1.426
S4=O6,1.425
S4-C7,1.767
C7:C8,1.391
C8:C9,1.390
C9:C10,1.389
C10:C11,1.394
C11-C12,1.498
C12-N13,1.363
C12=O14,1.216
C11:C15,1.393
C15:C7,1.390

angle,value (degrees)
C1-C2-N3,109.5
C2-N3-S4,119.4
N3-S4-O5,106.8
N3-S4-O6,106.0
N3-S4-C7,106.0
O5-S4-O6,122.4
O5-S4-C7,106.8
O6-S4-C7,107.7
S4-C7-C8,119.6
S4-C7-C15,119.2
C8-C7-C15,121.1
C7-C8-C9,119.1
C8-C9-C10,120.2
C9-C10-C11,120.4

C1CN[C@@H]2[C@@H](C1)CO[C@@H]1CC[C@@H]21:

bond,length (Å)
C1-C2,1.522
C2-N3,1.460
N3-C4,1.454
C4-C5,1.542
C5-C6,1.524
C5-C7,1.535
C7-O8,1.430
O8-C9,1.401
C9-C10,1.529
C10-C11,1.566
C11-C12,1.549
C6-C1,1.527
C12-C9,1.514
C12-C4,1.503

angle,value (degrees)
C2-C1-C6,110.9
C1-C2-N3,109.6
C2-N3-C4,111.0
N3-C4-C5,108.8
N3-C4-C12,115.3
C5-C4-C12,103.6
C4-C5-C6,109.9
C4-C5-C7,113.0
C6-C5-C7,111.2
C5-C6-C1,110.2
C5-C7-O8,114.5
C7-O8-C9,105.7
O8-C9-C10,126.2
O8-C9-C12,115.0

C1CN[C@@H]2[C@@H](C1)CO[C@@H]1CC[C@H]21:

bond,length (Å)
C1-C2,1.522
C2-N3,1.461
N3-C4,1.456
C4-C5,1.523
C5-C6,1.522
C5-C7,1.516
C7-O8,1.418
O8-C9,1.417
C9-C10,1.535
C10-C11,1.548
C11-C12,1.547
C6-C1,1.527
C12-C9,1.549
C12-C4,1.511

angle,value (degrees)
C2-C1-C6,110.8
C1-C2-N3,109.8
C2-N3-C4,110.9
N3-C4-C5,109.4
N3-C4-C12,112.3
C5-C4-C12,111.1
C4-C5-C6,109.5
C4-C5-C7,108.5
C6-C5-C7,114.1
C5-C6-C1,109.8
C5-C7-O8,110.4
C7-O8-C9,113.0
O8-C9-C10,107.8
O8-C9-C12,112.5

Cc1ccc([C@@H](C#N)CCCO)cc1:

bond,length (Å)
C1-C2,1.502
C2:C3,1.393
C3:C4,1.391
C4:C5,1.391
C5-C6,1.512
C6-C7,1.467
C7#N8,1.157
C6-C9,1.544
C9-C10,1.525
C10-C11,1.519
C11-O12,1.421
C5:C13,1.394
C13:C14,1.388
C14:C2,1.396

angle,value (degrees)
C1-C2-C3,121.2
C1-C2-C14,120.6
C3-C2-C14,118.2
C2-C3-C4,121.0
C3-C4-C5,120.5
C4-C5-C6,119.7
C4-C5-C13,118.8
C6-C5-C13,121.4
C5-C6-C7,111.7
C5-C6-C9,110.9
C7-C6-C9,109.6
C6-C7-N8,177.2
C6-C9-C10,115.7
C9-C10-C11,115.3

COC[C@@H]1C(=O)NC(=O)[C@@H]1CO:

bond,length (Å)
C1-O2,1.412
O2-C3,1.408
C3-C4,1.520
C4-C5,1.525
C5=O6,1.203
C5-N7,1.384
N7-C8,1.379
C8=O9,1.209
C8-C10,1.517
C10-C11,1.524
C11-O12,1.411
C10-C4,1.537

angle,value (degrees)
C1-O2-C3,111.8
O2-C3-C4,107.8
C3-C4-C5,107.4
C3-C4-C10,115.4
C5-C4-C10,104.2
C4-C5-O6,127.2
C4-C5-N7,107.3
O6-C5-N7,125.4
C5-N7-C8,113.9
N7-C8-O9,125.2
N7-C8-C10,107.5
O9-C8-C10,127.3
C8-C10-C11,111.5
C8-C10-C4,104.0